## Electron affinities of radicals, calculated (isolated molecules, 298.15 K, machine-learned potential, ±2 kJ/mol)

radical: anion, electron affinity (kJ/mol)
- [CH2]C(=O)Nc1nc(C=C)co1: C=Cc1coc(NC([CH2-])=O)n1, 203.9
- C=Cc1coc([O])n1: C=Cc1coc([O-])n1, 253.5
- C=Cc1coc([N]C(C)=O)n1: C=Cc1coc([N-]C(C)=O)n1, 281.2